# Conformers of CN1CO[C@@H](O[C@@]2(/N=N/c3nccs3)NCOc3cncnc32)C1 (computed, isolated molecules, atoms numbered as in the SMILES, hydrogens last, from a machine-learned potential, ±0.1 kcal/mol)

conformer: shape | relative energy (kcal/mol)
1: O4-C5-O6-C7 -102°; C5-O6-C7-N8 -73°; O6-C7-N8-N9 -2°; N8-N9-C10-N11 -174° | 0.00
2: O4-C5-O6-C7 -100°; C5-O6-C7-N8 -72°; O6-C7-N8-N9 -8°; N8-N9-C10-N11 -13° | 3.40
3: O4-C5-O6-C7 -101°; C5-O6-C7-N8 -72°; O6-C7-N8-N9 -7°; N8-N9-C10-N11 -5° | 3.40
4: O4-C5-O6-C7 -98°; C5-O6-C7-N8 -66°; O6-C7-N8-N9 180°; N8-N9-C10-N11 12° | 4.17